Geometry (calculated, gas phase, Å, at the energy minimum)

N#C[C@H](CB(O)O)C(F)F, C4H6BF2NO2:

16
N#C[C@H](CB(O)O)C(F)F
N -1.330 1.252 -2.246
C -1.046 0.497 -1.418
C -0.660 -0.465 -0.381
C 0.682 -0.087 0.256
B 0.607 1.233 1.119
O 1.699 1.973 1.462
O -0.611 1.624 1.576
C -0.646 -1.861 -0.983
F 0.367 -1.984 -1.873
F -0.424 -2.761 0.008
H -1.443 -0.455 0.379
H 0.980 -0.905 0.917
H 1.447 -0.023 -0.518
H 2.519 1.657 1.086
H -0.566 2.427 2.100
H -1.575 -2.125 -1.484

Rotational constants (GHz): 1.796, 0.825, 0.688

COC(=O)CCl, C3H5ClO2:

11
COC(=O)CCl
C 1.026 -0.655 1.447
O -0.147 -0.199 0.762
C 0.060 0.152 -0.516
O 1.121 0.110 -1.070
C -1.258 0.596 -1.111
Cl -1.099 1.094 -2.792
H 0.700 -0.896 2.452
H 1.780 0.127 1.463
H 1.432 -1.533 0.952
H -1.967 -0.225 -1.054
H -1.647 1.429 -0.533

Rotational constants (GHz): 9.919, 1.415, 1.258

COC[C@H]1CC[C@H](N)C1=O, C7H13NO2:

23
COC[C@H]1CC[C@H](N)C1=O
C 1.561 -2.513 1.469
O 1.073 -1.413 0.737
C 0.733 -0.336 1.584
C 0.079 0.733 0.737
C 0.898 1.260 -0.446
C -0.156 1.613 -1.505
C -1.159 0.468 -1.394
N -2.483 0.722 -1.918
C -1.206 0.215 0.101
O -2.134 -0.282 0.690
H 2.460 -2.244 2.033
H 0.806 -2.885 2.167
H 1.808 -3.294 0.756
H 0.028 -0.670 2.353
H 1.630 0.053 2.080
H -0.218 1.557 1.393
H 1.547 0.466 -0.815
H 1.521 2.110 -0.176
H 0.262 1.717 -2.504
H -0.668 2.543 -1.250
H -0.684 -0.439 -1.802
H -3.150 0.159 -1.401
H -2.550 0.460 -2.891

Rotational constants (GHz): 2.243, 0.884, 0.769